Bond lengths and angles (computed, isolated molecules, atoms numbered as in the SMILES, hydrogens last)

**O=[N+]([O-])c1ccc2cccc(F)c2c1/C=C\[C@@]12CCC[C@H]1SCO2**

bond: length (Å)
O1=N2: 1.223
N2-O3: 1.222
N2-C4: 1.466
C4:C5: 1.407
C5:C6: 1.363
C6:C7: 1.416
C7:C8: 1.415
C8:C9: 1.369
C9:C10: 1.408
C10:C11: 1.365
C11-F12: 1.341
C11:C13: 1.420
C13:C14: 1.434
C14-C15: 1.487
C15=C16: 1.334
C16-C17: 1.515
C17-C18: 1.523
C18-C19: 1.556
C19-C20: 1.565
C20-C21: 1.516
C21-S22: 1.797
S22-C23: 1.863
C23-O24: 1.423
C14:C4: 1.377
C21-C17: 1.522
C13:C7: 1.424
O24-C17: 1.422

angle: value (degrees)
O1-N2-O3: 124.8
O1-N2-C4: 117.8
O3-N2-C4: 117.3
N2-C4-C5: 115.3
N2-C4-C14: 120.6
C5-C4-C14: 124.1
C4-C5-C6: 119.1
C5-C6-C7: 120.6
C6-C7-C8: 120.1
C6-C7-C13: 119.3
C8-C7-C13: 120.6
C7-C8-C9: 120.8
C8-C9-C10: 119.9
C9-C10-C11: 119.5

**CSc1cccc(C(=O)NCc2ccccc2)c1**

bond: length (Å)
C1-S2: 1.795
S2-C3: 1.757
C3:C4: 1.401
C4:C5: 1.385
C5:C6: 1.393
C6:C7: 1.392
C7-C8: 1.498
C8=O9: 1.222
C8-N10: 1.360
N10-C11: 1.454
C11-C12: 1.507
C12:C13: 1.397
C13:C14: 1.388
C14:C15: 1.393
C15:C16: 1.389
C16:C17: 1.393
C7:C18: 1.395
C18:C3: 1.391
C17:C12: 1.392

angle: value (degrees)
C1-S2-C3: 102.5
S2-C3-C4: 116.6
S2-C3-C18: 124.2
C4-C3-C18: 119.3
C3-C4-C5: 120.3
C4-C5-C6: 120.5
C5-C6-C7: 119.5
C6-C7-C8: 123.3
C6-C7-C18: 120.2
C8-C7-C18: 116.5
C7-C8-O9: 121.5
C7-C8-N10: 115.8
O9-C8-N10: 122.7
C8-N10-C11: 121.2